Reaction thermochemistry (calculated, gas phase, 298.15 K, machine-learned potential, ±4 kJ/mol)

reaction                                                                                       heat of reaction (kJ/mol)
ON=Cc1c2cnccc2nc2c(NO)nncc12 + [H][H] → ONCc1c2cnccc2nc2c(NO)nncc12                            -62.1
ON=Cc1c2cnccc2nc2c(NO)nncc12 + ClCl → ON=Cc1c2cnc(Cl)cc2nc2c(NO)nncc12 + Cl                    -124.0
ON=Cc1c2cnccc2nc2c(NO)nncc12 + O[N+](=O)[O-] → O=[N+]([O-])c1cncc2c(C=NO)c3cnnc(NO)c3nc12 + O  -89.5
ON=Cc1c2cnccc2nc2c(NO)nncc12 + ClCl → ON=Cc1c2cncc(Cl)c2nc2c(NO)nncc12 + Cl                    -111.5
ON=Cc1c2cnccc2nc2c(NO)nncc12 + C → C=NO + Cc1c2cnccc2nc2c(NO)nncc12                            16.3
ON=Cc1c2cnccc2nc2c(NO)nncc12 + O[N+](=O)[O-] → O=[N+]([O-])c1nnc(NO)c2nc3ccncc3c(C=NO)c12 + O  -93.5